**Calculated conformers of C#CCc1ccnc(CN)n1 (gas phase, atoms numbered as in the SMILES, hydrogens last, ±0.4 kJ/mol)**

conformer  shape                                                  energy above the lowest (kJ/mol)
1          C2-C3-C4-C5 1°; N7-C8-C9-N10 23°; C8-C9-N10-H19 -49°   0.00
2          C2-C3-C4-C5 -1°; N7-C8-C9-N10 162°; C8-C9-N10-H19 49°  0.31
3          C2-C3-C4-C5 1°; N7-C8-C9-N10 -179°; C8-C9-N10-H19 58°  0.43